Geometry (calculated, gas phase, Å, at the energy minimum):

**CC(C)(C)[C@@H]1NC[C@@]2(C(N)=O)CCC[C@H]2S1, C12H22N2OS**

38
CC(C)(C)[C@@H]1NC[C@@]2(C(N)=O)CCC[C@H]2S1 C12H22N2OS
C 3.321 0.907 -0.484
H -0.546 1.702 -1.181
H 0.110 -2.328 -1.103
C -2.576 -2.125 0.085
H -3.266 -2.386 0.882
H 2.002 2.032 1.655
H 4.090 1.666 -0.627
C -1.631 -3.308 -0.240
H 0.874 3.028 0.735
H -1.290 -0.586 -1.526
H 3.527 0.384 0.448
H -2.465 0.517 -0.812
H 1.747 1.667 -2.638
C -0.210 -2.747 -0.148
N -0.488 1.037 -0.421
H -3.164 -1.827 -0.784
H -2.340 1.442 2.809
H 3.400 0.186 -1.300
H 2.613 3.312 0.602
H -1.761 -4.091 0.506
H -1.449 1.497 1.310
N -2.123 1.043 1.913
C -2.249 -0.302 1.817
H 1.011 -0.192 -1.261
H 0.531 -3.486 0.149
C -0.351 -1.644 0.896
S 1.057 -0.531 1.101
H 0.872 2.956 -1.790
C 1.774 2.343 -1.781
H -1.840 -3.750 -1.212
C 1.848 2.541 0.705
H 2.617 3.021 -1.915
C 1.943 1.569 -0.469
C 0.857 0.476 -0.400
H -0.472 -2.105 1.880
O -2.769 -0.982 2.685
C -1.514 0.015 -0.634
C -1.687 -0.948 0.546

Rotational constants (GHz): 0.831, 0.354, 0.314

**CC(C)(C)[C@@H]1NC[C@]2(C(N)=O)CCC[C@@H]2S1, C12H22N2OS**

38
CC(C)(C)[C@@H]1NC[C@]2(C(N)=O)CCC[C@@H]2S1 C12H22N2OS
H 2.535 2.771 -0.363
H -2.781 -1.371 1.288
H 1.464 1.004 -1.580
H 3.826 0.978 1.893
H 1.593 -1.805 1.159
H 2.047 0.586 2.591
C -0.924 -0.675 -0.730
H 0.886 3.376 -0.414
H 1.560 -1.641 -0.592
C 1.710 0.229 0.446
H -3.129 0.773 -1.782
H -4.214 -1.003 0.342
H -2.012 -3.139 -0.352
H -4.079 -0.670 -2.144
C 1.451 2.432 1.501
C -2.492 -2.557 -1.136
C 1.513 2.571 -0.037
N -0.261 -1.366 0.347
C 1.396 0.914 1.780
H 0.384 0.640 2.075
H 2.316 2.904 1.966
H -0.427 -0.970 -1.658
H -2.000 -2.789 -2.082
C 3.200 0.152 0.097
H 5.068 0.520 0.783
S -0.725 1.153 -0.601
H -0.648 -1.070 1.234
C 1.181 -1.216 0.337
N 4.100 0.517 1.049
H 0.567 2.923 1.902
H -3.536 -2.863 -1.214
C -3.157 -0.763 0.464
O 3.562 -0.255 -0.994
C -2.412 -1.060 -0.837
C -3.067 -0.295 -1.986
C 1.090 1.204 -0.578
H -2.506 -0.428 -2.912
H -3.077 0.289 0.740

Rotational constants (GHz): 0.954, 0.317, 0.287

**CC(C)(C)[C@@H]1NC[C@]2(C(N)=O)CCC[C@H]2S1, C12H22N2OS**

38
CC(C)(C)[C@@H]1NC[C@]2(C(N)=O)CCC[C@H]2S1 C12H22N2OS
H 2.350 1.079 2.584
H -2.185 2.353 -1.649
H -1.097 2.338 -3.044
H -1.999 0.244 -3.829
H 1.110 2.142 -0.720
C -2.446 0.593 -2.899
H 0.261 -1.545 -1.838
C 0.502 0.418 -2.389
C 2.526 0.007 2.526
S -0.706 -1.308 0.263
H 0.067 0.546 3.526
H 2.043 -2.583 2.987
C -1.582 1.714 -2.298
H -0.452 2.733 -0.178
C 0.134 1.830 -0.351
H 0.630 -2.825 1.964
C -1.509 -0.037 -0.748
C 0.688 -0.209 0.881
N 0.297 1.168 0.945
H 2.191 -2.425 1.236
H -0.727 -0.991 3.132
N 0.619 -0.925 -2.549
C 1.537 -2.233 2.088
C -2.441 -0.551 -1.852
H 0.620 -0.946 4.273
H 1.485 -0.291 0.136
O 1.183 1.206 -3.022
H -2.063 -1.474 -2.287
C -0.562 0.963 -1.423
H 1.389 -1.231 -3.120
H 3.275 -0.177 1.754
C 1.229 -0.742 2.218
H -3.452 0.937 -3.131
H -0.535 1.269 1.510
H -3.433 -0.759 -1.454
C 0.230 -0.517 3.349
H -2.112 0.566 -0.065
H 2.934 -0.335 3.478

Rotational constants (GHz): 0.878, 0.344, 0.322

**Cc1c(C(=O)O)nnc(OC(F)(F)F)c1F, C7H4F4N2O3**

20
Cc1c(C(=O)O)nnc(OC(F)(F)F)c1F C7H4F4N2O3
H -0.846 1.555 2.696
F -1.696 -2.743 -2.296
H 2.256 1.303 -2.023
O -1.406 -2.271 -0.131
C -0.757 -0.253 0.845
C 0.852 1.011 -0.262
N 0.196 -0.990 -1.217
C -0.623 -1.166 -0.210
O 2.494 2.134 -1.573
F -2.206 -4.159 -0.767
H 0.845 2.040 2.440
C -1.345 -3.225 -1.118
C -0.121 1.893 1.963
H -0.421 2.860 1.568
C -0.005 0.894 0.855
N 0.936 0.115 -1.232
C 1.770 2.192 -0.459
F -1.617 -0.527 1.814
O 1.839 3.103 0.320
F -0.144 -3.765 -1.211

Rotational constants (GHz): 1.087, 0.303, 0.248